Reaction enthalpies from bond strengths, calculated (gas phase, 298.15 K, bond dissociation enthalpies in kcal/mol, ±0.5 kcal/mol)

COc1cc(C(F)(F)F)n[nH]1 + ammonia, N -> methylamine, CN + Oc1cc(C(F)(F)F)n[nH]1
Broken: C-O in COc1cc(C(F)(F)F)n[nH]1 57.5, N-H in ammonia, N 107.2
Formed: C-N in methylamine, CN 84.2, O-H in Oc1cc(C(F)(F)F)n[nH]1 78.6
ΔH = 164.7 - 162.8 = 1.9 kcal/mol